Geometry of C[S@@](=O)C[C@@H](C#N)CC#N, C6H8N2OS (computed, isolated molecules, Å, at the energy minimum)

18
C[S@@](=O)C[C@@H](C#N)CC#N C6H8N2OS
C -1.1970 2.2826 1.1126
S -1.2416 0.4987 0.9317
O -2.0059 0.2116 -0.3074
C 0.5149 0.3320 0.5092
C 0.8732 -1.0883 0.0552
C 0.4329 -2.0893 1.0337
N 0.0875 -2.8789 1.8042
C 0.3158 -1.4462 -1.3391
C 0.8781 -0.5458 -2.3430
N 1.3552 0.1915 -3.0948
H -0.8772 2.7241 0.1710
H -0.5278 2.5513 1.9281
H -2.2119 2.5926 1.3476
H 0.7442 1.0378 -0.2907
H 1.0793 0.5950 1.4046
H 1.9621 -1.1490 0.0103
H -0.7680 -1.3493 -1.3436
H 0.5861 -2.4703 -1.5897

Rotational constants (GHz): 1.264, 1.000, 0.668